Bond dissociation enthalpies, calculated (isolated molecules, 298.15 K, ±0.5 kcal/mol):

CCC=CBr

| bond | radicals formed | bond dissociation enthalpy (kcal/mol) |
| --- | --- | --- |
| C-H | CCC=[C]Br + [H] | 108.8 |
| C-H | CC[C]=CBr + [H] | 106.0 |
| C-H | [CH2]CC=CBr + [H] | 101.8 |
| C-C | [CH2]C + [CH]=CBr | 99.9 |
| C-H | C[CH]C=CBr + [H] | 83.4 |
| C-Br | [CH]=CCC + [Br] | 81.3 |
| C-C | [CH3] + [CH2]C=CBr | 74.1 |

C#CC1C=CCCC1C(=C)C

| bond | radicals formed | bond dissociation enthalpy (kcal/mol) |
| --- | --- | --- |
| C-H | [C]#CC1C=CCCC1C(=C)C + [H] | 133.2 |
| C-H | [CH]=C(C)C1CCC=CC1C#C + [H] | 112.0 |
| C-H | C#CC1[C]=CCCC1C(=C)C + [H] | 110.6 |
| C-H | C#CC1C=[C]CCC1C(=C)C + [H] | 109.5 |
| C-C | [C]#C + C=C(C)C1[CH]C=CCC1 | 108.2 |
| C-H | C#CC1C=CC[CH]C1C(=C)C + [H] | 99.4 |
| C-C | C#CC1C=CCCC1[C]=C + [CH3] | 99.0 |
| C-C | C#CC1[CH]CCC=C1 + C=[C]C | 98.2 |
| C-H | C#CC1C=CCCC1C([CH2])=C + [H] | 88.2 |
| C-H | C#CC1C=CCC[C]1C(=C)C + [H] | 86.5 |
| C-H | C#CC1C=C[CH]CC1C(=C)C + [H] | 85.2 |
| C-H | C#C[C]1C=CCCC1C(=C)C + [H] | 75.5 |